# Calculated tautomeric equilibria (isolated molecules, 298.15 K, ±0.4 kcal/mol)

tautomer A	tautomer B	ΔH (A to B) (kcal/mol)	ΔG (A to B) (kcal/mol)
CC(O)C(=O)OCC=O	CC(=O)C(O)OC=CO	17.8	17.9
CC(O)C(=O)OCC=O	C=C(O)C(O)OC=CO	32.0	32.2
CC(O)C(=O)OCC=O	CC(=O)C(O)OCC=O	12.4	12.0
CC(O)C(=O)OCC=O	CC(O)C(=O)OC=CO	7.1	6.9
O=C(O)c1nc(O)c[nH]1	O=C1CNC(C(=O)O)=N1	3.7	3.2
O=C(O)c1nc(O)c[nH]1	O=C(O)c1ncc(O)[nH]1	3.7	3.5
O=C(O)c1nc(O)c[nH]1	OC1=NC(=C(O)O)N=C1	18.6	18.9
O=C(O)c1nc(O)c[nH]1	O=C1C=NC(=C(O)O)N1	19.3	19.1
COC(=O)C1CC(C(=O)O)OC1=O	COC(=O)C1CC(=C(O)O)OC1=O	24.9	24.0
COC(=O)C1CC(C(=O)O)OC1=O	COC(=O)C1=C(O)OC(=C(O)O)C1	33.0	32.7
COC(=O)C1CC(C(=O)O)OC1=O	COC(O)=C1CC(=C(O)O)OC1=O	33.6	33.0
COC(=O)C1CC(C(=O)O)OC1=O	COC(O)=C1CC(C(=O)O)OC1=O	10.3	11.2